Computed reaction energies (gas phase, 298.15 K, ±0.04 eV):

reaction                                                                         type                                             heat of reaction (eV)
CN(CCc1ccccc1)C(=O)CC(N)=O + O = CN(CCc1ccccc1)C(=O)CC(=O)O + N                  hydrolysis of the C(=O)-N bond                   0.057
CN(CCc1ccccc1)C(=O)CCN + C = CCCN + CN(C=O)CCc1ccccc1                            exchange of groups with methane                  0.395
CN(CCc1ccccc1)C(=O)CCO + C = CCC(=O)N(C)CCc1ccccc1 + CO                          exchange of groups with methane                  0.400
CN(CCc1ccccc1)C(=O)CF + O[N+](=O)[O-] = CN(CCc1cccc([N+](=O)[O-])c1)C(=O)CF + O  nitration of the aromatic ring with nitric acid  -1.312